Calculated enthalpies of isomers (isolated molecules, 298.15 K)

**C7H11NO2 (±0.8 kJ/mol)**

| isomer | enthalpy above the lowest of these (kJ/mol) |
| --- | --- |
| C=C/C=C(\C(=O)O)N(C)C | 0 |
| C=C/C=C(/C(=O)O)N(C)C | 1 |

**C11H20FN3S2 (±1.1 kJ/mol)**

| isomer | enthalpy above the lowest of these (kJ/mol) |
| --- | --- |
| NN[C@]1(F)CC[C@@]23CCC[C@]2(S)CCN[C@H]3S1 | 0 |
| NN[C@]1(F)CC[C@]23CCC[C@@]2(S)CCN[C@@H]3S1 | 11 |
| NN[C@]1(F)CC[C@]23CCC[C@]2(S)CCN[C@@H]3S1 | 14 |
| NN[C@]1(F)CC[C@]23CCC[C@]2(S)CCN[C@H]3S1 | 98 |

**C11H13NO2 (±3 kJ/mol)**

| isomer | enthalpy above the lowest of these (kJ/mol) |
| --- | --- |
| CC(=O)/C=C/OCc1ccc(N)cc1 | 0 |
| C=C[C@H](CO)O/C=C\c1ccncc1 | 99 |
| C=C[C@H](O/C=C\N)Oc1ccccc1 | 106 |
| C=C[C@H](N)O/C=C\Oc1ccccc1 | 123 |
| C=C[C@H](O/C=C\OC)c1ccncc1 | 168 |

**C6H12O2SSi (±0.8 kJ/mol)**

| isomer | enthalpy above the lowest of these (kJ/mol) |
| --- | --- |
| C=CO[C@H]([SiH3])/C=C/[S@](C)=O | 0 |
| C=CO[C@H]([SiH3])/C=C/[S@@](C)=O | 1 |
| C=CO[C@H]([SiH3])/C=C\[S@@](C)=O | 8 |
| C=CO[C@H]([SiH3])/C=C\[S@](C)=O | 10 |

**C7H10N4O3 (±1 kJ/mol)**

| isomer | enthalpy above the lowest of these (kJ/mol) |
| --- | --- |
| C[C@H](CO)C(=O)c1ncnn1/C=N\O | 0 |
| C[C@H](CO)C(=O)c1ncnn1/C=N/O | 2 |

**C11H18OS (±1 kJ/mol)**

| isomer | enthalpy above the lowest of these (kJ/mol) |
| --- | --- |
| C[S@](=O)[C@@H]1C=CCC[C@H]1C1CCC1 | 0 |
| C[S@](=O)[C@@H]1C=CCC[C@@H]1C1CCC1 | 5 |
| C[S@](=O)[C@H]1C=CCC[C@@H]1C1CCC1 | 6 |
| C[S@](=O)[C@H]1C=CCC[C@H]1C1CCC1 | 7 |